Calculated conformers (gas phase, atoms numbered as in the SMILES, hydrogens last, from a machine-learned potential, ±0.4 kJ/mol):

FC(F)(F)[C@@H]1CC[C@H]([C@H]2CO2)CC1

conformer: shape | relative energy (kJ/mol)
- 1: F1-C2-C5-C6 -177°; C7-C8-C9-C10 95°; C2 on C5 equatorial; C9 on C8 axial | 0.00
- 2: F1-C2-C5-C6 -58°; C7-C8-C9-C10 -6°; C2 on C5 equatorial; C9 on C8 axial | 5.87
- 3: F1-C2-C5-C6 67°; C7-C8-C9-C10 -25° | 18.72
- 4: F1-C2-C5-C6 67°; C7-C8-C9-C10 -144° | 18.98
- 5: F1-C2-C5-C6 66°; C7-C8-C9-C10 94° | 19.03

CO[C@H]1CCN(C=O)C1

- 1: C1-O2-C3-C4 170°; C5-N6-C7-O8 178° | 0.00
- 2: C1-O2-C3-C4 172°; C5-N6-C7-O8 -8° | 2.17
- 3: C1-O2-C3-C4 76°; C5-N6-C7-O8 -7° | 2.67
- 4: C1-O2-C3-C4 71°; C5-N6-C7-O8 4° | 4.16
- 5: C1-O2-C3-C4 175°; C5-N6-C7-O8 -179° | 4.83

CC(=O)NC1CCN(S(C)(=O)=O)CC1

- 1: C1-C2-N4-C5 -176°; C2-N4-C5-C6 -158°; C7-N8-S9-C10 72°; N4 on C5 equatorial; S9 on N8 equatorial | 0.00
- 2: C1-C2-N4-C5 -179°; C2-N4-C5-C6 -77°; C7-N8-S9-C10 -83°; N4 on C5 equatorial; S9 on N8 equatorial | 7.36
- 3: C1-C2-N4-C5 -180°; C2-N4-C5-C6 62°; C7-N8-S9-C10 -85°; N4 on C5 equatorial; S9 on N8 equatorial | 13.38
- 4: C1-C2-N4-C5 13°; C2-N4-C5-C6 -151°; C7-N8-S9-C10 71°; N4 on C5 equatorial; S9 on N8 equatorial | 14.49
- 5: C1-C2-N4-C5 -174°; C2-N4-C5-C6 -159°; C7-N8-S9-C10 140°; hydrogen bond N4-H···O11 2.06 Å | 14.71